## Conformers, calculated (isolated molecules, atoms numbered as in the SMILES, hydrogens last, machine-learned potential, ±0.4 kJ/mol)

### CS(=O)(=O)c1sccc1Sc1ccnnn1

conformer: shape | relative energy (kJ/mol)
1: C1-S2-C5-S6 114°; C8-C9-S10-C11 100°; C9-S10-C11-C12 3° | 0.0
2: C1-S2-C5-S6 75°; C8-C9-S10-C11 -121°; C9-S10-C11-C12 -174° | 0.8
3: C1-S2-C5-S6 109°; C8-C9-S10-C11 102°; C9-S10-C11-C12 162° | 4.4
4: C1-S2-C5-S6 110°; C8-C9-S10-C11 103°; C9-S10-C11-C12 157° | 4.5

### CS(=O)(=O)c1sncc1CCCc1ccncc1

1: C1-S2-C5-S6 105°; C8-C9-C10-C11 92°; C9-C10-C11-C12 -179°; C10-C11-C12-C13 -57°; C11-C12-C13-C14 120° | 0.0
2: C1-S2-C5-S6 106°; C8-C9-C10-C11 92°; C9-C10-C11-C12 -179°; C10-C11-C12-C13 -57°; C11-C12-C13-C14 125° | 0.1
3: C1-S2-C5-S6 -91°; C8-C9-C10-C11 -70°; C9-C10-C11-C12 -69°; C10-C11-C12-C13 72°; C11-C12-C13-C14 46° | 0.4
4: C1-S2-C5-S6 102°; C8-C9-C10-C11 -32°; C9-C10-C11-C12 -54°; C10-C11-C12-C13 -49°; C11-C12-C13-C14 131° | 1.9
5: C1-S2-C5-S6 95°; C8-C9-C10-C11 89°; C9-C10-C11-C12 -180°; C10-C11-C12-C13 62°; C11-C12-C13-C14 -107° | 2.8

### CSC#C[C@@H]1OCN(C(N)=O)[C@@]1(Br)/C=N/c1cncnn1

1: C7-N8-C9-N10 -174°; N8-C9-N10-H28 -30°; N8-C12-C14-N15 -13°; C14-N15-C16-C17 150°; hydrogen bond N10-H···N15 1.98 Å | 0.0
2: C7-N8-C9-N10 -166°; N8-C9-N10-H28 172°; N8-C12-C14-N15 122°; C14-N15-C16-C17 -149° | 0.3
3: C7-N8-C9-N10 -173°; N8-C9-N10-H28 -30°; N8-C12-C14-N15 -13°; C14-N15-C16-C17 148°; hydrogen bond N10-H···N15 1.99 Å | 1.9
4: C7-N8-C9-N10 -166°; N8-C9-N10-H28 37°; N8-C12-C14-N15 120°; C14-N15-C16-C17 152° | 2.5

### CSC#C[C@@H]1OCN(C(N)=O)[C@]1(Br)/C=N/c1cncnn1

1: C7-N8-C9-N10 176°; N8-C9-N10-H28 171°; N8-C12-C14-N15 13°; C14-N15-C16-C17 -151°; hydrogen bond N10-H···N15 2.00 Å | 0.0
2: C7-N8-C9-N10 170°; N8-C9-N10-H28 -38°; N8-C12-C14-N15 147°; C14-N15-C16-C17 144° | 1.8
3: C7-N8-C9-N10 174°; N8-C9-N10-H28 172°; N8-C12-C14-N15 11°; C14-N15-C16-C17 150°; hydrogen bond N10-H···N15 2.00 Å | 5.0
4: C7-N8-C9-N10 172°; N8-C9-N10-H28 -37°; N8-C12-C14-N15 151°; C14-N15-C16-C17 148° | 9.9
5: C7-N8-C9-N10 171°; N8-C9-N10-H28 -37°; N8-C12-C14-N15 153°; C14-N15-C16-C17 148° | 10.5

### CSC#C[C@@H]1SCC[C@H]1B(O)O

1: C8-C9-B10-O11 170°; C9-B10-O11-H22 -2°; C9-B10-O12-H23 1° | 0.0
2: C8-C9-B10-O11 167°; C9-B10-O11-H22 -1°; C9-B10-O12-H23 1° | 2.3
3: C8-C9-B10-O11 -18°; C9-B10-O11-H22 -178°; C9-B10-O12-H23 -180° | 7.4
4: C8-C9-B10-O11 -19°; C9-B10-O11-H22 -179°; C9-B10-O12-H23 180° | 7.7
5: C8-C9-B10-O11 -18°; C9-B10-O11-H22 -178°; C9-B10-O12-H23 -180° | 9.2

### CSC#CC[C@@H](C)n1nnc(C(C)(C)[C@@H](B(O)O)N(C)C)n1

1: C4-C5-C6-C7 -172°; C5-C6-N8-N9 115°; N10-C11-C12-C13 153°; C11-C12-C15-B16 -53°; C12-C15-B16-O17 146°; hydrogen bond O17-H···N19 2.04 Å | 0.0
2: C4-C5-C6-C7 -176°; C5-C6-N8-N9 109°; N10-C11-C12-C13 -7°; C11-C12-C15-B16 -70°; C12-C15-B16-O17 48°; hydrogen bond O17-H···N22 1.83 Å | 4.9
3: C4-C5-C6-C7 -63°; C5-C6-N8-N9 85°; N10-C11-C12-C13 -50°; C11-C12-C15-B16 -72°; C12-C15-B16-O17 32°; hydrogen bond O17-H···N10 1.87 Å | 5.5
4: C4-C5-C6-C7 -51°; C5-C6-N8-N9 88°; N10-C11-C12-C13 -42°; C11-C12-C15-B16 47°; C12-C15-B16-O17 -154° | 9.5
5: C4-C5-C6-C7 -55°; C5-C6-N8-N9 90°; N10-C11-C12-C13 157°; C11-C12-C15-B16 -55°; C12-C15-B16-O17 145°; hydrogen bond O17-H···N19 2.05 Å | 9.9